# Computed reaction energies (gas phase, 298.15 K, from a machine-learned potential, ±0.6 kcal/mol)

reaction: type | ΔH (kcal/mol)
C#CCC(O)CCC ⇌ C#CCC(=O)CCC + hydrogen, [H][H]: reverse of the hydrogenation of the C=O bond | 16.2
C#CCC(O)(CCC)OC ⇌ C#CCC(=O)CCC + methanol, CO: reverse of the addition of methanol to the carbonyl group | 10.2
C#CCC(CCC)=NO + water, O ⇌ C#CCC(=O)CCC + hydroxylamine, NO: reverse of the oxime formation | 10.8
C#CCC=O + butane, CCCC ⇌ C#CCC(=O)CCC + methane, C: reverse of the exchange of groups with methane | -10.4
C#CCC(O)(O)CCC ⇌ C#CCC(=O)CCC + water, O: reverse of the hydration of the carbonyl group | 6.5
C=CCC(=O)CCC ⇌ C#CCC(=O)CCC + hydrogen, [H][H]: reverse of the hydrogenation of the C#C bond to C=C | 40.9
C#CCC(O)(C#N)CCC ⇌ C#CCC(=O)CCC + hydrogen cyanide, C#N: reverse of the addition of hydrogen cyanide to the carbonyl group | 12.2
(2-oxopropyl)acetylene, C#CCC(C)=O + propane, CCC ⇌ C#CCC(=O)CCC + methane, C: reverse of the exchange of groups with methane | -2.8
COCC(=C=O)C(F)Cl + hydrogen chloride, Cl ⇌ COCC(=C=O)CF + chlorine, ClCl: reverse of the chlorination of a saturated carbon | 28.8
CCOC + O=C=CCF ⇌ COCC(=C=O)CF + methane, C: reverse of the exchange of groups with methane | -3.4
fluoromethane, CF + COCC(C)=C=O ⇌ COCC(=C=O)CF + methane, C: reverse of the exchange of groups with methane | -5.8
O=C=C(CF)COCCl + hydrogen chloride, Cl ⇌ COCC(=C=O)CF + chlorine, ClCl: reverse of the chlorination of a saturated carbon | 31.2
CC1CCC(C(Br)CBr)C1 ⇌ C=CC1CCC(C)C1 + bromine, BrBr: reverse of the addition of bromine to the C=C bond | 30.8
C=CC1CC(C)CC1Cl + hydrogen chloride, Cl ⇌ C=CC1CCC(C)C1 + chlorine, ClCl: reverse of the chlorination of a saturated carbon | 31.5
CC1CCC(C(C)Cl)C1 ⇌ C=CC1CCC(C)C1 + hydrogen chloride, Cl: reverse of the addition of hydrogen chloride to the C=C bond | 18.3
CC1CCC(CCCl)C1 ⇌ C=CC1CCC(C)C1 + hydrogen chloride, Cl: reverse of the addition of hydrogen chloride to the C=C bond | 14.9
CC1CCC(C2CC=CCC2)C1 ⇌ C=CC1CCC(C)C1 + 1,3-butadiene, C=CC=C: reverse of the Diels-Alder reaction with 1,3-butadiene | 39.2
CCC1CCC(C)C1 ⇌ C=CC1CCC(C)C1 + hydrogen, [H][H]: reverse of the hydrogenation of the C=C bond | 29.8
ethylene, C=C + CC1CCC(C)C1 ⇌ C=CC1CCC(C)C1 + methane, C: reverse of the exchange of groups with methane | -5.3
CC1CCC(CCO)C1 ⇌ C=CC1CCC(C)C1 + water, O: reverse of the addition of water to the C=C bond | 7.9
O=S1COC2COC2C1 + water, O ⇌ C1OC2COC2CS1 + hydrogen peroxide, OO: reverse of the oxidation of the sulfur atom with hydrogen peroxide | 50.3
ClC1OC2COC2CS1 + hydrogen chloride, Cl ⇌ C1OC2COC2CS1 + chlorine, ClCl: reverse of the chlorination of a saturated carbon | 31.9
ClC1OC2CSCOC12 + hydrogen chloride, Cl ⇌ C1OC2COC2CS1 + chlorine, ClCl: reverse of the chlorination of a saturated carbon | 32.8
CNC(=O)CC(=O)OC=O + water, O ⇌ O=COC(=O)CC(=O)O + methylamine, CN: reverse of the condensation of the acid with methylamine | 9.0
O=C(O)CC(=O)OC(=O)O + water, O ⇌ O=COC(=O)CC(=O)O + hydrogen peroxide, OO: reverse of the oxidation of the C(=O)-H group with hydrogen peroxide | 81.2
COC(=O)CC(=O)OC=O + water, O ⇌ O=COC(=O)CC(=O)O + methanol, CO: reverse of the esterification with methanol | 5.5
CC(=O)OC=O + carbon dioxide, O=C=O ⇌ O=COC(=O)CC(=O)O: reverse of the loss of carbon dioxide | 11.3
CCC(=O)OC=O + formic acid, O=CO ⇌ O=COC(=O)CC(=O)O + methane, C: reverse of the exchange of groups with methane | -4.9
propionic acid, CCC(=O)O + O=COC=O ⇌ O=COC(=O)CC(=O)O + methane, C: reverse of the exchange of groups with methane | -6.4
O=COC(=O)C(Cl)C(=O)O + hydrogen chloride, Cl ⇌ O=COC(=O)CC(=O)O + chlorine, ClCl: reverse of the chlorination of a saturated carbon | 20.5
malonic acid, O=C(O)CC(=O)O + formic acid, O=CO ⇌ O=COC(=O)CC(=O)O + water, O: reverse of the hydrolysis of the C(=O)-O bond | 8.7
CSCC(=O)N(C)C(F)Cl + hydrogen chloride, Cl ⇌ CSCC(=O)N(C)CF + chlorine, ClCl: reverse of the chlorination of a saturated carbon | 28.5
CC(=O)N(C)CF + dimethyl sulfide, CSC ⇌ CSCC(=O)N(C)CF + methane, C: reverse of the exchange of groups with methane | -2.8
CNCF + CSCC(=O)O ⇌ CSCC(=O)N(C)CF + water, O: reverse of the hydrolysis of the C(=O)-N bond | -3.7
CN(CF)C(=O)CSCCl + hydrogen chloride, Cl ⇌ CSCC(=O)N(C)CF + chlorine, ClCl: reverse of the chlorination of a saturated carbon | 25.7
CCSC + CN(C=O)CF ⇌ CSCC(=O)N(C)CF + methane, C: reverse of the exchange of groups with methane | -6.8
CN(CF)C(=O)CS(C)=O + water, O ⇌ CSCC(=O)N(C)CF + hydrogen peroxide, OO: reverse of the oxidation of the sulfur atom with hydrogen peroxide | 53.1
O=C1CCC(Cl)(CF)N1 + hydrogen chloride, Cl ⇌ O=C1CCC(CF)N1 + chlorine, ClCl: reverse of the chlorination of a saturated carbon | 32.8
O=C1CCC(C(F)Cl)N1 + hydrogen chloride, Cl ⇌ O=C1CCC(CF)N1 + chlorine, ClCl: reverse of the chlorination of a saturated carbon | 31.0
CC1CCC(=O)N1 + fluoromethane, CF ⇌ O=C1CCC(CF)N1 + methane, C: reverse of the exchange of groups with methane | -5.2
COCS(=O)C(=O)CN + water, O ⇌ COCSC(=O)CN + hydrogen peroxide, OO: reverse of the oxidation of the sulfur atom with hydrogen peroxide | 37.7
ethylamine, CCN + COCSC=O ⇌ COCSC(=O)CN + methane, C: reverse of the exchange of groups with methane | -10.2
NCC(=O)SCOCCl + hydrogen chloride, Cl ⇌ COCSC(=O)CN + chlorine, ClCl: reverse of the chlorination of a saturated carbon | 30.2
methylamine, CN + COCSC(C)=O ⇌ COCSC(=O)CN + methane, C: reverse of the exchange of groups with methane | -4.5
COC(Cl)SC(=O)CN + hydrogen chloride, Cl ⇌ COCSC(=O)CN + chlorine, ClCl: reverse of the chlorination of a saturated carbon | 28.2